# Computed conformers (isolated molecules, atoms numbered as in the SMILES, hydrogens last, machine-learned potential, ±0.1 kcal/mol)

## N[C@@H]1CCC[C@@](Cl)(COC=O)[C@@H]1/N=N/[C@@H]1CNCSC1

conformer: shape, relative energy (kcal/mol)
1: H21-N1-C2-C3 176°; C5-C6-C8-O9 63°; C6-C8-O9-C10 143°; C8-O9-C10-O11 3°; C6-C12-N13-N14 110°; N1 on C2 axial; Cl7 on C6 axial; C8 on C6 equatorial; N13 on C12 equatorial; N14 on C15 equatorial, 0.00
2: H21-N1-C2-C3 177°; C5-C6-C8-O9 -54°; C6-C8-O9-C10 179°; C8-O9-C10-O11 -1°; C6-C12-N13-N14 130°; N1 on C2 equatorial; Cl7 on C6 equatorial; C8 on C6 axial; N13 on C12 axial; N14 on C15 equatorial, 1.19
3: H21-N1-C2-C3 -78°; C5-C6-C8-O9 63°; C6-C8-O9-C10 140°; C8-O9-C10-O11 1°; C6-C12-N13-N14 126°; N1 on C2 axial; Cl7 on C6 axial; C8 on C6 equatorial; N13 on C12 equatorial; N14 on C15 equatorial, 1.93
4: H21-N1-C2-C3 -77°; C5-C6-C8-O9 -55°; C6-C8-O9-C10 -135°; C8-O9-C10-O11 -4°; C6-C12-N13-N14 112°; N1 on C2 axial; Cl7 on C6 axial; C8 on C6 equatorial; N13 on C12 equatorial; N14 on C15 equatorial, 3.35
5: H21-N1-C2-C3 -77°; C5-C6-C8-O9 -175°; C6-C8-O9-C10 176°; C8-O9-C10-O11 1°; C6-C12-N13-N14 120°; N1 on C2 axial; Cl7 on C6 axial; C8 on C6 equatorial; N13 on C12 equatorial; N14 on C15 equatorial, 4.10

## N[C@@H]1CCC[C@@](Cl)(COC=O)[C@@H]1/N=N/[C@H]1CNCSC1

1: H21-N1-C2-C3 -58°; C5-C6-C8-O9 63°; C6-C8-O9-C10 175°; C8-O9-C10-O11 1°; C6-C12-N13-N14 163°; N1 on C2 axial; Cl7 on C6 axial; C8 on C6 equatorial; N13 on C12 equatorial; N14 on C15 equatorial, 0.00
2: H21-N1-C2-C3 163°; C5-C6-C8-O9 63°; C6-C8-O9-C10 137°; C8-O9-C10-O11 2°; C6-C12-N13-N14 126°; N1 on C2 axial; Cl7 on C6 axial; C8 on C6 equatorial; N13 on C12 equatorial; N14 on C15 equatorial, 0.56
3: H21-N1-C2-C3 62°; C5-C6-C8-O9 -175°; C6-C8-O9-C10 175°; C8-O9-C10-O11 1°; C6-C12-N13-N14 122°; N1 on C2 axial; Cl7 on C6 axial; C8 on C6 equatorial; N13 on C12 equatorial; N14 on C15 equatorial, 0.70
4: H21-N1-C2-C3 64°; C5-C6-C8-O9 -54°; C6-C8-O9-C10 -173°; C8-O9-C10-O11 -1°; C6-C12-N13-N14 125°; N1 on C2 axial; Cl7 on C6 axial; C8 on C6 equatorial; N13 on C12 equatorial; N14 on C15 equatorial, 0.76
5: H21-N1-C2-C3 -59°; C5-C6-C8-O9 -54°; C6-C8-O9-C10 -177°; C8-O9-C10-O11 -1°; C6-C12-N13-N14 164°; N1 on C2 axial; Cl7 on C6 axial; C8 on C6 equatorial; N13 on C12 equatorial; N14 on C15 equatorial, 1.16